Calculated vibrations (gas phase, harmonic):

Cl[C@H]1CC[C@H]2CCCC[C@H]2C1, C10H17Cl

Frequencies (harmonic, cm-1): 84, 148, 179, 211, 244, 304, 328, 365, 376, 387, 434, 463, 486, 595, 620, 760, 778, 823, 838, 860, 889, 902, 910, 960, 988, 995, 1005, 1014, 1064, 1087, 1096, 1111, 1127, 1147, 1172, 1175, 1204, 1242, 1260, 1281, 1291, 1298, 1310, 1330, 1348, 1364, 1370, 1375, 1378, 1386, 1390, 1395, 1408, 1415, 1486, 1489, 1491, 1496, 1499, 1508, 1514, 2995, 3003, 3016, 3021, 3024, 3028, 3031, 3048, 3048, 3066, 3069, 3069, 3072, 3076, 3082, 3096, 3105
Zero-point energy: 160.5 kcal/mol
Entropy at 298.15 K (vibrations below 60 cm^-1 counted as 60): 404.4 J/(mol K)
Rotational constants (GHz): 1.696, 0.607, 0.531

Cl[C@H]1CC[C@H]2CCN[C@H]2CC1, C9H16ClN

Frequencies (harmonic, cm-1): 36, 90, 192, 197, 242, 276, 313, 354, 368, 418, 431, 502, 574, 584, 660, 701, 746, 829, 838, 870, 888, 908, 931, 967, 994, 1001, 1018, 1033, 1056, 1094, 1106, 1133, 1145, 1177, 1186, 1199, 1227, 1239, 1267, 1277, 1292, 1321, 1334, 1342, 1352, 1366, 1374, 1380, 1396, 1401, 1407, 1415, 1472, 1478, 1488, 1490, 1495, 1509, 1510, 3003, 3016, 3020, 3025, 3028, 3032, 3036, 3038, 3074, 3082, 3084, 3088, 3095, 3095, 3112, 3483
Zero-point energy: 153.3 kcal/mol
Entropy at 298.15 K (vibrations below 60 cm^-1 counted as 60): 410.2 J/(mol K)
Rotational constants (GHz): 1.869, 0.603, 0.542

Cl[C@H]1CC[C@H]2CCN[C@@H]2CC1, C9H16ClN

Frequencies (harmonic, cm-1): 73, 95, 146, 176, 232, 266, 276, 295, 357, 425, 461, 492, 506, 589, 641, 743, 768, 827, 844, 867, 891, 926, 946, 955, 1020, 1034, 1037, 1047, 1058, 1095, 1120, 1133, 1158, 1169, 1192, 1200, 1237, 1240, 1265, 1284, 1292, 1305, 1325, 1332, 1337, 1346, 1371, 1381, 1392, 1395, 1409, 1415, 1449, 1486, 1494, 1498, 1500, 1511, 1526, 2907, 2960, 3025, 3029, 3035, 3037, 3046, 3064, 3070, 3074, 3082, 3096, 3098, 3107, 3116, 3527
Zero-point energy: 153.1 kcal/mol
Entropy at 298.15 K (vibrations below 60 cm^-1 counted as 60): 414.5 J/(mol K)
Rotational constants (GHz): 2.244, 0.528, 0.453

Cl[C@H]1CC[C@H]2CNCC[C@@H]2N1, C8H15ClN2

Frequencies (harmonic, cm-1): 86, 108, 188, 221, 296, 324, 346, 373, 388, 429, 447, 482, 509, 547, 578, 712, 768, 800, 828, 873, 886, 913, 945, 954, 996, 1041, 1042, 1079, 1105, 1125, 1142, 1157, 1177, 1184, 1205, 1221, 1225, 1269, 1289, 1295, 1314, 1332, 1347, 1357, 1379, 1385, 1397, 1409, 1430, 1432, 1481, 1484, 1489, 1497, 1503, 1513, 1514, 2930, 2939, 2954, 3028, 3034, 3038, 3042, 3076, 3085, 3087, 3092, 3116, 3138, 3540, 3545
Zero-point energy: 146.5 kcal/mol
Entropy at 298.15 K (vibrations below 60 cm^-1 counted as 60): 401.6 J/(mol K)
Rotational constants (GHz): 1.811, 0.632, 0.558

Cl[C@H]1CC[C@@H]2CNCC[C@H]2N1, C8H15ClN2

Frequencies (harmonic, cm-1): 82, 137, 194, 208, 250, 308, 347, 355, 367, 430, 465, 474, 514, 528, 599, 763, 801, 812, 845, 885, 896, 910, 961, 971, 997, 1021, 1039, 1088, 1123, 1134, 1142, 1159, 1172, 1183, 1184, 1204, 1239, 1260, 1278, 1288, 1315, 1326, 1339, 1355, 1360, 1380, 1388, 1398, 1407, 1430, 1480, 1484, 1489, 1492, 1498, 1505, 1514, 2920, 2934, 2982, 3009, 3019, 3037, 3040, 3069, 3071, 3075, 3089, 3099, 3102, 3480, 3541
Zero-point energy: 146.2 kcal/mol
Entropy at 298.15 K (vibrations below 60 cm^-1 counted as 60): 402.5 J/(mol K)
Rotational constants (GHz): 2.213, 0.541, 0.453

Cl[C@H]1CC[C@@H]2CNCC[C@@H]2N1, C8H15ClN2

Frequencies (harmonic, cm-1): 100, 123, 167, 178, 290, 320, 351, 364, 386, 420, 482, 498, 539, 600, 637, 710, 766, 785, 835, 850, 873, 890, 930, 956, 993, 1016, 1024, 1030, 1082, 1096, 1114, 1151, 1158, 1182, 1207, 1223, 1237, 1262, 1294, 1315, 1338, 1347, 1360, 1376, 1381, 1388, 1393, 1406, 1410, 1431, 1476, 1483, 1487, 1494, 1497, 1500, 1517, 2984, 3013, 3020, 3041, 3042, 3046, 3051, 3065, 3086, 3090, 3098, 3116, 3137, 3497, 3542
Zero-point energy: 146.6 kcal/mol
Entropy at 298.15 K (vibrations below 60 cm^-1 counted as 60): 400.5 J/(mol K)
Rotational constants (GHz): 1.913, 0.668, 0.572